# Computed effects of one substituent (gas phase, 298.15 K, ±2 kJ/mol)

## Bond dissociation enthalpy

substituent: molecule; product; bond dissociation enthalpy (kJ/mol)
- cyclopropyl: N#Cc1ccc(C2CC2)s1; N#Cc1c[c]c(C2CC2)s1 + [H]; 485
- acetyl: CC(=O)c1ccc(C#N)s1; CC(=O)c1[c]cc(C#N)s1 + [H]; 485
- methyl: Cc1ccc(C#N)s1; Cc1[c]cc(C#N)s1 + [H]; 486
- hydroxymethyl: N#Cc1ccc(CO)s1; N#Cc1c[c]c(CO)s1 + [H]; 486
- benzyl: N#Cc1ccc(Cc2ccccc2)s1; N#Cc1c[c]c(Cc2ccccc2)s1 + [H]; 486
- dimethylamino: CN(C)c1ccc(C#N)s1; CN(C)c1[c]cc(C#N)s1 + [H]; 487
- H: N#Cc1cccs1; N#Cc1c[c]cs1 + [H]; 487
- acetamido: CC(=O)Nc1ccc(C#N)s1; CC(=O)Nc1[c]cc(C#N)s1 + [H]; 489
- mercapto: N#Cc1ccc(S)s1; N#Cc1c[c]c(S)s1 + [H]; 490
- carboxy: N#Cc1ccc(C(=O)O)s1; N#Cc1c[c]c(C(=O)O)s1 + [H]; 492
- trifluoromethyl: N#Cc1ccc(C(F)(F)F)s1; N#Cc1c[c]c(C(F)(F)F)s1 + [H]; 493
- fluoro: N#Cc1ccc(F)s1; N#Cc1c[c]c(F)s1 + [H]; 496

## Deprotonation enthalpy

substituent: molecule; product; deprotonation enthalpy (kJ/mol)
- nitro: CS(=O)(=O)CCCCC[N+](=O)[O-]; CS(=O)(=O)CCCC[CH-][N+](=O)[O-]; 1443
- acetyl: CC(=O)CCCCCS(C)(=O)=O; CC(=O)[CH-]CCCCS(C)(=O)=O; 1456
- formyl: CS(=O)(=O)CCCCCC=O; CS(=O)(=O)CCCC[CH-]C=O; 1462
- carboxy: CS(=O)(=O)CCCCCC(=O)O; CS(=O)(=O)CCCC[CH-]C(=O)O; 1488
- methylsulfonyl: CS(=O)(=O)CCCCCS(C)(=O)=O; CS(=O)(=O)[CH-]CCCCS(C)(=O)=O; 1498
- methoxycarbonyl: COC(=O)CCCCCS(C)(=O)=O; COC(=O)[CH-]CCCCS(C)(=O)=O; 1507
- cyano: CS(=O)(=O)CCCCCC#N; CS(=O)(=O)CCCC[CH-]C#N; 1527
- carbamoyl: CS(=O)(=O)CCCCCC(N)=O; CS(=O)(=O)CCCC[CH-]C(N)=O; 1533

substituent: molecule; product; deprotonation enthalpy (kJ/mol)
- methylsulfonyl: CS(=O)(=O)CNC(=O)CC(N)=O; CS(=O)(=O)C[N-]C(=O)CC(N)=O; 1388
- chloro: NC(=O)CC(=O)NCCl; NC(=O)CC(=O)[N-]CCl; 1420
- hydroxymethyl: NC(=O)CC(=O)NCCO; NC(=O)CC(=O)[N-]CCO; 1422
- fluoro: NC(=O)CC(=O)NCF; NC(=O)CC(=O)[N-]CF; 1425
- phenyl: NC(=O)CC(=O)NCc1ccccc1; NC(=O)CC(=O)[N-]Cc1ccccc1; 1437
- methoxycarbonyl: COC(=O)CNC(=O)CC(N)=O; COC(=O)C[N-]C(=O)CC(N)=O; 1439
- benzyl: NC(=O)CC(=O)NCCc1ccccc1; NC(=O)CC(=O)[N-]CCc1ccccc1; 1446
- vinyl: C=CCNC(=O)CC(N)=O; C=CC[N-]C(=O)CC(N)=O; 1449
- aminomethyl: NCCNC(=O)CC(N)=O; NCC[N-]C(=O)CC(N)=O; 1450
- tert-butyl: CC(C)(C)CNC(=O)CC(N)=O; CC(C)(C)C[N-]C(=O)CC(N)=O; 1450
- ethyl: CCCNC(=O)CC(N)=O; CCC[N-]C(=O)CC(N)=O; 1453
- H: CNC(=O)CC(N)=O; C[N-]C(=O)CC(N)=O; 1458